Computed isomers of C9H9F3O2 (isolated molecules, 298.15 K, ±3 kJ/mol):

isomer	ΔH relative to the lowest isomer listed (kJ/mol)
OCCc1cccc(OC(F)(F)F)c1	0.0
OCCOc1cccc(C(F)(F)F)c1	27.5
OCc1cccc(OCC(F)(F)F)c1	37.3
COCc1cccc(OC(F)(F)F)c1	47.4
COCOc1cccc(C(F)(F)F)c1	50.0
COc1cccc(OCC(F)(F)F)c1	62.1